## Conformers of CC(C)(C)O[C@H]1SN(C=O)C[C@@H]1O, calculated (isolated molecules, atoms numbered as in the SMILES, hydrogens last, ±0.4 kJ/mol)

conformer,shape,relative energy (kJ/mol)
1,C1-C2-O5-C6 -172°; C2-O5-C6-S7 99°; S7-N8-C9-O10 162°; C11-C12-O13-H28 -61°,0.00
2,C1-C2-O5-C6 -172°; C2-O5-C6-S7 96°; S7-N8-C9-O10 6°; C11-C12-O13-H28 -65°,6.20
3,C1-C2-O5-C6 -173°; C2-O5-C6-S7 97°; S7-N8-C9-O10 162°; C11-C12-O13-H28 55°,11.82
4,C1-C2-O5-C6 -172°; C2-O5-C6-S7 93°; S7-N8-C9-O10 -167°; C11-C12-O13-H28 173°,11.92